## Enthalpies of homolysis of Cc1ccc(CC(=N)N)cc1, calculated (gas phase, 298.15 K, machine-learned potential, ±2 kJ/mol)

bond	radicals formed	enthalpy of homolysis (kJ/mol)
C-C	[CH2]c1ccc(C)cc1 + N=[C]N	327
C-H	Cc1ccc([CH]C(=N)N)cc1 + hydrogen atom ([H])	361
C-H	[CH2]c1ccc(CC(=N)N)cc1 + hydrogen atom ([H])	374
N-H	Cc1ccc(CC(=[N])N)cc1 + hydrogen atom ([H])	400
C-C	Cc1cc[c]cc1 + [CH2]C(=N)N	406
C-N	Cc1ccc(C[C]=N)cc1 + amino radical ([NH2])	411
N-H	Cc1ccc(CC([NH])=N)cc1 + hydrogen atom ([H])	422
C-C	methyl radical ([CH3]) + N=C(N)Cc1cc[c]cc1	433
C-H	Cc1[c]cc(CC(=N)N)cc1 + hydrogen atom ([H])	471
C-H	Cc1c[c]c(CC(=N)N)cc1 + hydrogen atom ([H])	471